A molecule relaxed and distorted, calculated positions (Å). Atoms in the order of the SMILES, hydrogens last

N#Cc1ccc(C(=O)CC(=O)CF)cc1

536 meV higher:
Positions:
N1 5.167 0.120 -2.888
C2 4.152 0.136 -2.323
C3 2.884 0.215 -1.651
C4 2.649 -0.504 -0.493
C5 1.476 -0.416 0.153
C6 0.457 0.349 -0.276
C7 -0.898 0.465 0.368
O8 -1.729 1.262 -0.022
C9 -1.159 -0.384 1.629
C10 -2.562 -0.230 2.115
O11 -2.812 0.360 3.142
C12 -3.692 -0.686 1.213
F13 -3.132 -1.519 0.192
C14 0.671 1.144 -1.480
C15 1.863 1.075 -2.097
H16 3.475 -1.158 -0.127
H17 1.326 -1.092 1.110
H18 -0.438 -0.086 2.407
H19 -0.947 -1.450 1.398
H20 -4.165 0.154 0.721
H21 -4.393 -1.259 1.772
H22 -0.141 1.740 -1.808
H23 2.037 1.643 -2.991

Relaxed:
Positions:
N1 5.145 0.103 -2.880
C2 4.131 0.161 -2.326
C3 2.874 0.231 -1.636
C4 2.671 -0.536 -0.490
C5 1.453 -0.466 0.172
C6 0.440 0.365 -0.304
C7 -0.884 0.476 0.377
O8 -1.737 1.232 -0.039
C9 -1.133 -0.364 1.616
C10 -2.555 -0.181 2.095
O11 -2.827 0.356 3.139
C12 -3.664 -0.691 1.198
F13 -3.158 -1.517 0.210
C14 0.654 1.131 -1.453
C15 1.864 1.069 -2.120
H16 3.460 -1.177 -0.127
H17 1.304 -1.062 1.060
H18 -0.459 -0.054 2.414
H19 -0.947 -1.413 1.383
H20 -4.147 0.162 0.728
H21 -4.380 -1.252 1.795
H22 -0.144 1.769 -1.804
H23 2.037 1.656 -3.009